Geometry and vibrations, computed (gas phase, Å, at the energy minimum)

CO/C=C/C=C\C1CC1, C8H12O:

21
CO/C=C/C=C\C1CC1
H -2.66 1.42 0.34
H 0.86 1.46 0.99
H -0.72 1.88 -1.62
C -0.31 3.13 0.14
C -0.35 -1.12 0.10
C 0.68 2.00 0.08
C 1.88 -2.73 -0.38
H 0.48 -0.62 -0.38
H -0.77 3.34 1.09
H -0.13 4.00 -0.48
H 2.29 -1.93 0.24
H 1.53 2.10 -0.58
H 1.66 -2.34 -1.38
C -0.69 1.84 -0.54
H 2.60 -3.54 -0.45
C -0.30 -2.42 0.41
O 0.72 -3.28 0.21
H -1.14 -2.92 0.88
C -1.71 0.97 0.10
C -1.54 -0.34 0.38
H -2.36 -0.87 0.85

Vibrational wavenumbers, cm⁻¹: 48, 75, 84, 153, 207, 257, 272, 333, 340, 371, 532, 610, 676, 744, 780, 824, 843, 849, 939, 954, 985, 987, 998, 1054, 1079, 1115, 1130, 1155, 1184, 1200, 1206, 1226, 1249, 1266, 1298, 1362, 1377, 1452, 1472, 1478, 1502, 1513, 1516, 1653, 1701, 3023, 3091, 3135, 3141, 3141, 3147, 3162, 3162, 3193, 3216, 3228, 3241
Zero-point energy: 478.1 kJ/mol
Entropy at 298.15 K (vibrations below 60 cm^-1 counted as 60): 407.5 J/(mol K)
Rotational constants (GHz): 3.469, 0.747, 0.638

CS[C@]1(N[C@H](O)[C@]23N[C@H]2CCCCO3)CC[C@H](Cl)C1, C13H23ClN2O2S:

42
CS[C@]1(N[C@H](O)[C@]23N[C@H]2CCCCO3)CC[C@H](Cl)C1
O 0.27 -0.86 -1.75
C 0.83 -1.45 -2.92
H 2.36 0.03 -3.10
C -1.54 3.16 0.08
Cl -4.22 3.30 0.55
H -3.65 0.63 0.43
H -3.10 2.62 -1.38
O -0.35 -1.86 1.61
C -1.62 1.04 1.21
H 0.73 -2.54 -2.87
H -0.15 0.08 3.62
H -1.46 -1.25 -0.03
C 0.60 -1.42 -0.52
H 2.52 -1.34 -4.19
H 3.35 -0.15 -0.75
C -2.71 1.05 0.11
C -2.86 2.51 -0.32
H 4.29 -1.52 -2.60
H 2.07 -1.50 1.07
H -1.11 -1.66 2.17
C -1.07 0.58 3.92
H -2.34 0.48 -0.75
N 1.16 -2.75 -0.47
H -0.22 2.64 1.75
H -0.89 1.64 4.05
C 3.22 -1.23 -0.78
H -0.78 2.86 -0.64
C -1.26 2.52 1.43
H 0.78 -3.24 0.32
H 3.14 -2.80 -2.24
C 3.28 -1.72 -2.22
H 0.21 -1.07 -3.73
C 1.97 -1.59 -0.01
H 0.38 0.57 1.29
N -0.43 0.37 0.72
C -0.50 -1.04 0.45
S -2.38 0.29 2.72
H -1.40 0.16 4.86
H 4.08 -1.65 -0.24
H -1.91 2.95 2.19
C 2.28 -1.06 -3.16
H -1.60 4.25 0.11

Vibrational wavenumbers, cm⁻¹: 20, 34, 39, 59, 97, 104, 112, 152, 166, 181, 189, 211, 213, 256, 284, 311, 326, 334, 349, 360, 365, 379, 422, 472, 502, 512, 521, 551, 577, 609, 629, 636, 673, 712, 725, 738, 761, 795, 825, 865, 874, 884, 895, 936, 949, 963, 967, 975, 980, 991, 995, 1011, 1025, 1041, 1067, 1079, 1087, 1104, 1120, 1138, 1149, 1158, 1183, 1193, 1205, 1213, 1220, 1241, 1273, 1276, 1296, 1296, 1300, 1306, 1330, 1333, 1343, 1352, 1355, 1362, 1386, 1394, 1399, 1410, 1423, 1442, 1470, 1476, 1477, 1482, 1484, 1489, 1491, 1494, 1496, 1512, 1516, 3018, 3023, 3040, 3041, 3052, 3056, 3061, 3062, 3064, 3071, 3071, 3090, 3110, 3116, 3125, 3126, 3130, 3131, 3135, 3145, 3524, 3536, 3696
Zero-point energy: 949.8 kJ/mol
Entropy at 298.15 K (vibrations below 60 cm^-1 counted as 60): 590.7 J/(mol K)
Rotational constants (GHz): 0.545, 0.178, 0.151